Acidities (computed, gas phase, 298.15 K, machine-learned potential, ±0.6 kcal/mol):

CC(=O)c1ccccc1C(C)C:

| ion formed | atom | deprotonation enthalpy (kcal/mol) |
| --- | --- | --- |
| [CH2-]C(=O)c1ccccc1C(C)C | C | 359.7 |

CC(=O)c1ccccc1C(F)(F)F:

| ion formed | atom | deprotonation enthalpy (kcal/mol) |
| --- | --- | --- |
| [CH2-]C(=O)c1ccccc1C(F)(F)F | C | 356.9 |